**Calculated geometry (gas phase, Å, at the energy minimum)**

43
C12H20BClN2O6S
H -0.089 0.982 -2.316
O -0.836 1.800 0.831
H 1.111 -0.909 -1.700
H -2.761 -2.079 1.300
C 0.252 -2.781 -1.172
C 1.162 0.658 0.445
N 2.100 -2.626 2.632
H 1.542 0.672 2.497
H -1.456 3.675 0.316
H 2.854 -3.380 0.941
H -3.866 -0.219 0.440
C 0.729 2.850 -0.694
H 1.300 3.257 0.142
C 0.100 1.524 -0.256
H 0.251 -2.870 -3.344
C 0.960 -0.860 0.414
H 1.299 -1.685 4.028
C 0.425 -1.291 -0.931
N 1.120 1.245 1.780
H 0.302 4.749 -1.576
O -3.146 -0.021 -0.159
C -0.926 -0.610 -1.159
C -0.257 3.904 -1.179
O -2.034 -1.995 0.682
H 0.303 -1.189 1.217
H -0.321 2.472 2.699
H -1.055 -3.804 -2.600
C -0.211 1.619 2.039
C -0.460 -2.897 -2.521
C 2.395 -2.513 1.397
Cl -1.195 0.325 3.016
H -1.609 1.414 -1.537
H 1.212 -3.297 -1.206
H -0.355 -3.219 -0.382
O -1.073 4.426 -0.147
O 1.589 -1.428 3.150
O 2.285 -1.422 0.614
B -2.098 -0.891 -0.123
C -0.674 0.872 -1.400
H 2.138 0.848 -0.005
H 1.431 2.631 -1.502
S -1.567 -1.446 -2.678
H -0.870 3.509 -1.995
SMILES: OCC[C@@]12C[C@@]3(B(O)O)SCC[C@@H]3[C@@H](O/C=N\O)[C@@H]1N[C@H](Cl)O2

43
C12H20BClN2O6S
H -1.751 1.319 -1.524
H -0.742 0.373 -2.620
H 2.211 3.791 0.134
Cl -2.730 -3.835 -0.490
H 0.676 4.201 0.910
O 1.587 0.385 -2.951
C -1.206 -2.940 -1.001
H -2.558 -1.355 0.777
H 4.979 -1.310 2.487
C 0.396 -0.335 1.060
C 2.130 -0.536 2.632
H -3.931 -1.235 -1.313
O 1.731 -0.753 1.370
O -4.895 -0.226 0.226
H 0.783 -1.164 -0.826
C 1.299 2.116 1.190
S 0.291 3.094 -1.165
H 1.074 2.309 2.239
O 4.147 -1.194 2.024
O 2.879 1.120 -1.056
H -2.374 0.396 0.725
H -0.239 -0.501 1.934
N -0.437 -2.568 0.159
H 2.418 0.271 -3.413
N 3.311 -0.740 3.057
B 1.689 0.894 -1.686
O -1.514 -1.785 -1.697
H 0.334 -3.198 0.323
C -0.038 -1.196 -0.098
C -3.796 -0.372 -0.662
H 3.661 0.880 -1.555
H -0.735 -3.652 -1.671
H 1.403 -0.180 3.351
H -0.697 1.480 0.882
C 0.299 1.134 0.591
H -5.035 -1.072 0.655
H -3.799 0.522 -1.284
C -1.272 -0.664 -0.806
C 0.336 1.270 -0.946
C -0.919 0.616 -1.574
H 2.304 1.710 1.126
C 1.219 3.422 0.379
C -2.489 -0.496 0.108
SMILES: OCC[C@@]12C[C@@]3(B(O)O)SCC[C@@H]3[C@H](O/C=N\O)[C@H]1N[C@@H](Cl)O2